## Bond strengths, computed (gas phase, 298.15 K, ±0.02 eV)

### CC(=O)NCC(C#N)C(C)(C)C

bond	radicals formed	bond dissociation enthalpy (eV)
C-C	[CH2]NC(C)=O + CC(C)(C)[CH]C#N	3.312
C-C	CC(=O)NC[CH]C#N + C[C](C)C	3.537
C-C	C[C](C)C(C#N)CNC(C)=O + [CH3]	3.786
C-C	[CH3] + CC(C)(C)C(C#N)CN[C]=O	3.892
C-H	CC(=O)NC[C](C#N)C(C)(C)C + [H]	3.983
C-H	CC(=O)N[CH]C(C#N)C(C)(C)C + [H]	4.055
C-N	CC([NH])=O + [CH2]C(C#N)C(C)(C)C	4.224
C-H	[CH2]C(=O)NCC(C#N)C(C)(C)C + [H]	4.269
C-N	C[C]=O + CC(C)(C)C(C#N)C[NH]	4.277
C-H	[CH2]C(C)(C)C(C#N)CNC(C)=O + [H]	4.425
N-H	CC(=O)[N]CC(C#N)C(C)(C)C + [H]	4.735
C-C	CC(=O)NC[CH]C(C)(C)C + [C]#N	5.317

### CC(=O)NCC(C#N)Oc1ccccc1

bond	radicals formed	bond dissociation enthalpy (eV)
C-O	CC(=O)NC[CH]C#N + [O]c1ccccc1	2.530
C-C	[CH2]NC(C)=O + N#C[CH]Oc1ccccc1	3.253
C-H	CC(=O)NC[C](C#N)Oc1ccccc1 + [H]	3.885
C-C	[CH3] + N#CC(CN[C]=O)Oc1ccccc1	3.904
C-H	CC(=O)N[CH]C(C#N)Oc1ccccc1 + [H]	4.158
C-N	C[C]=O + N#CC(C[NH])Oc1ccccc1	4.270
C-H	[CH2]C(=O)NCC(C#N)Oc1ccccc1 + [H]	4.281
C-N	CC([NH])=O + [CH2]C(C#N)Oc1ccccc1	4.306
C-O	CC(=O)NCC([O])C#N + [c]1ccccc1	4.438
N-H	CC(=O)[N]CC(C#N)Oc1ccccc1 + [H]	4.742
C-H	CC(=O)NCC(C#N)Oc1c[c]ccc1 + [H]	4.891
C-H	CC(=O)NCC(C#N)Oc1[c]cccc1 + [H]	4.898
C-H	CC(=O)NCC(C#N)Oc1cc[c]cc1 + [H]	4.931
C-C	CC(=O)NC[CH]Oc1ccccc1 + [C]#N	4.947

### CC(=O)OC(C#N)C[N+](=O)[O-]

bond	radicals formed	bond dissociation enthalpy (eV)
C-N	[CH2]C(C#N)OC(C)=O + O=[N+][O-]	2.568
C-O	CC([O])=O + N#C[CH]C[N+](=O)[O-]	3.375
C-C	CC(=O)O[CH]C#N + [CH2][N+](=O)[O-]	3.396
C-H	CC(=O)O[C](C#N)C[N+](=O)[O-] + [H]	4.011
C-C	[CH3] + N#CC(C[N+](=O)[O-])O[C]=O	4.234
C-H	[CH2]C(=O)OC(C#N)C[N+](=O)[O-] + [H]	4.286
C-H	CC(=O)OC(C#N)[CH][N+](=O)[O-] + [H]	4.383
C-O	C[C]=O + N#CC([O])C[N+](=O)[O-]	4.436
C-C	CC(=O)O[CH]C[N+](=O)[O-] + [C]#N	4.804

### CC(=O)OCC(C#N)C#N

bond	radicals formed	bond dissociation enthalpy (eV)
C-C	[CH2]OC(C)=O + N#C[CH]C#N	3.284
C-H	CC(=O)OC[C](C#N)C#N + [H]	3.775
C-O	CC([O])=O + [CH2]C(C#N)C#N	3.912
C-C	[CH3] + N#CC(C#N)CO[C]=O	4.239
C-H	[CH2]C(=O)OCC(C#N)C#N + [H]	4.278
C-H	CC(=O)O[CH]C(C#N)C#N + [H]	4.368
C-O	C[C]=O + N#CC(C#N)C[O]	4.382
C-C	CC(=O)OC[CH]C#N + [C]#N	4.568